Dissociation curves of N[C@@H](O)CCl and COC, H···O, calculated (gas phase, molecules kept rigid in the shapes that they have in contact, zero with the same shapes far apart, ±0.004 eV):

| distance (Å) | energy (eV) |
| --- | --- |
| 1.41 | -0.065 |
| 1.61 | -0.302 |
| 1.81 | -0.352 |
| 2.01 | -0.327 |
| 2.21 | -0.278 |
| 2.51 | -0.203 |
| 2.81 | -0.143 |
| 3.31 | -0.080 |
| 3.81 | -0.047 |
| 4.81 | -0.018 |
| 5.81 | -0.008 |
| 7.81 | -0.003 |